## Geometry and vibrations of C=C(Br)N1CC[C@@](OC(F)(F)F)(B(O)O)OC1, C7H10BBrF3NO4 (calculated, isolated molecules, Å, at the energy minimum)

Frequencies (harmonic, cm-1): 30, 38, 54, 78, 79, 119, 133, 144, 160, 202, 233, 290, 295, 332, 344, 363, 391, 419, 454, 477, 516, 521, 550, 552, 583, 594, 635, 644, 667, 684, 712, 727, 771, 815, 842, 873, 933, 994, 1006, 1014, 1039, 1051, 1073, 1082, 1126, 1148, 1162, 1193, 1214, 1234, 1272, 1284, 1293, 1312, 1348, 1389, 1392, 1431, 1442, 1450, 1472, 1483, 1508, 1524, 1664, 2991, 3009, 3065, 3110, 3130, 3165, 3178, 3279, 3823, 3857
Zero-point energy: 120.7 kcal/mol
Entropy at 298.15 K (vibrations below 60 cm^-1 counted as 60): 547.4 J/(mol K)
Rotational constants (GHz): 0.679, 0.180, 0.172

27
C7H10BBrF3NO4
C 0.7280 0.1566 -1.2288
H -0.2641 -0.5703 1.7135
O -2.1551 2.2790 -1.4946
H 1.7701 -0.9020 0.3484
H 0.1897 -0.1064 -2.1400
O 0.6934 1.5552 0.6525
B -0.8198 2.2198 -1.2987
O -1.2485 0.3270 0.1494
H 1.6175 0.7193 -1.5049
H -1.7914 -1.3181 1.1689
F -0.4954 1.7822 2.5243
H 1.5990 -1.8069 -1.1657
H -0.4195 3.7072 -2.4688
C -0.0162 -3.0536 0.4255
Br -1.6824 -3.9395 0.6896
F -0.6598 3.2951 1.0124
C -0.8720 -0.8455 0.8442
H 2.0717 -3.2714 0.4864
C 1.0959 -1.1190 -0.4897
O 0.0353 3.0584 -1.9274
N -0.1375 -1.7461 -0.0263
C 1.1101 -3.7489 0.5966
C 0.1802 2.4047 1.5537
C -0.1780 1.0540 -0.3996
H -2.6042 1.6037 -0.9773
H 1.0764 -4.7983 0.8350
F 1.1765 3.0638 2.1215